**Computed electron affinities of radicals (isolated molecules, 298.15 K, ±0.5 kcal/mol)**

| radical | anion | electron affinity (kcal/mol) |
| --- | --- | --- |
| [CH2]C(=O)N1CCOCC1 | [CH2-]C(=O)N1CCOCC1 | 41.1 |
| [CH2]C(=O)Oc1ccc2ccc(OC(C)=O)nc2c1 | [CH2-]C(=O)Oc1ccc2ccc(OC(C)=O)nc2c1 | 57.1 |
| [CH2]C(=O)Oc1ccc2ccc(OC(C)=O)cc2n1 | [CH2-]C(=O)Oc1ccc2ccc(OC(C)=O)cc2n1 | 56.9 |
| [CH2]C(=O)NCN=CCC1CC1 | [CH2-]C(=O)NCN=CCC1CC1 | 41.4 |
| CC(=O)[N]CN=CCC1CC1 | CC(=O)[N-]CN=CCC1CC1 | 66.7 |